Reaction energies, calculated (gas phase, 298.15 K, machine-learned potential, ±0.7 kcal/mol)

{"reaction": "C=CCN(C)C(=O)CCO + O ⇌ CN(CCCO)C(=O)CCO", "delta_h_kcal_per_mol": -13.1, "gibbs_energy_of_reaction_kcal_per_mol": -0.6}
{"reaction": "C=CCN(C)C(=O)CCO + ClCl ⇌ C=CCN(C)C(=O)CC(O)Cl + Cl", "delta_h_kcal_per_mol": -34.8, "gibbs_energy_of_reaction_kcal_per_mol": -33.6}
{"reaction": "C=CCN(C)C(=O)CCO + C ⇌ C=CC + CN(C)C(=O)CCO", "delta_h_kcal_per_mol": 3.8, "gibbs_energy_of_reaction_kcal_per_mol": 1.3}
{"reaction": "C=CCN(C)C(=O)CCO ⇌ C=CCN(C)C(=O)C=C + O", "delta_h_kcal_per_mol": 11.8, "gibbs_energy_of_reaction_kcal_per_mol": 0.5}
{"reaction": "C=CCN(C)C(=O)CCO ⇌ C=CCN(C)C(=O)CC=O + [H][H]", "delta_h_kcal_per_mol": 20.3, "gibbs_energy_of_reaction_kcal_per_mol": 11.3}
{"reaction": "C=CCN(C)C(=O)CCO + Cl ⇌ CN(CCCCl)C(=O)CCO", "delta_h_kcal_per_mol": -15.3, "gibbs_energy_of_reaction_kcal_per_mol": -4.2}
{"reaction": "C=CCN(C)C(=O)CCO + [H][H] ⇌ CCCN(C)C(=O)CCO", "delta_h_kcal_per_mol": -30.5, "gibbs_energy_of_reaction_kcal_per_mol": -21.9}
{"reaction": "C=CCN(C)C(=O)CCO + Br ⇌ CN(CCCBr)C(=O)CCO", "delta_h_kcal_per_mol": -18.4, "gibbs_energy_of_reaction_kcal_per_mol": -6.8}
{"reaction": "CC(=O)CC(=O)Nc1cccc(F)c1 + O[N+](=O)[O-] ⇌ CC(=O)CC(=O)Nc1cc(F)ccc1[N+](=O)[O-] + O", "delta_h_kcal_per_mol": -27.3, "gibbs_energy_of_reaction_kcal_per_mol": -25.5}
{"reaction": "CC(=O)CC(=O)Nc1cccc(F)c1 + NO ⇌ CC(CC(=O)Nc1cccc(F)c1)=NO + O", "delta_h_kcal_per_mol": -11.7, "gibbs_energy_of_reaction_kcal_per_mol": -9.5}
{"reaction": "CC(=O)CC(=O)Nc1cccc(F)c1 + ClCl ⇌ CC(=O)CC(=O)Nc1cc(F)ccc1Cl + Cl", "delta_h_kcal_per_mol": -28.6, "gibbs_energy_of_reaction_kcal_per_mol": -27.9}
{"reaction": "CC(=O)CC(=O)Nc1cccc(F)c1 + [H][H] ⇌ CC(O)CC(=O)Nc1cccc(F)c1", "delta_h_kcal_per_mol": -15.0, "gibbs_energy_of_reaction_kcal_per_mol": -5.9}
{"reaction": "CC(=O)CC(=O)Nc1cccc(F)c1 + C ⇌ CC(=O)Nc1cccc(F)c1 + CC(C)=O", "delta_h_kcal_per_mol": 3.7, "gibbs_energy_of_reaction_kcal_per_mol": 0.1}
{"reaction": "CC(=O)CC(=O)Nc1cccc(F)c1 + CN ⇌ CN=C(C)CC(=O)Nc1cccc(F)c1 + O", "delta_h_kcal_per_mol": -0.9, "gibbs_energy_of_reaction_kcal_per_mol": -0.1}
{"reaction": "CC(=O)CC(=O)Nc1cccc(F)c1 + O ⇌ CC(=O)CC(=O)O + Nc1cccc(F)c1", "delta_h_kcal_per_mol": 4.7, "gibbs_energy_of_reaction_kcal_per_mol": 2.6}
{"reaction": "CC(=O)CC(=O)Nc1cccc(F)c1 + C#N ⇌ CC(O)(C#N)CC(=O)Nc1cccc(F)c1", "delta_h_kcal_per_mol": -11.2, "gibbs_energy_of_reaction_kcal_per_mol": 1.0}
{"reaction": "Fc1cccc(Br)c1 + O[N+](=O)[O-] ⇌ O=[N+]([O-])c1ccc(F)cc1Br + O", "delta_h_kcal_per_mol": -22.6, "gibbs_energy_of_reaction_kcal_per_mol": -21.2}
{"reaction": "Fc1cccc(Br)c1 + Cl ⇌ Fc1cccc(Cl)c1 + Br", "delta_h_kcal_per_mol": 1.0, "gibbs_energy_of_reaction_kcal_per_mol": 1.0}
{"reaction": "Fc1cccc(Br)c1 + ClCl ⇌ Fc1ccc(Cl)c(Br)c1 + Cl", "delta_h_kcal_per_mol": -26.4, "gibbs_energy_of_reaction_kcal_per_mol": -25.9}
{"reaction": "Fc1cccc(Br)c1 + O[N+](=O)[O-] ⇌ O=[N+]([O-])c1c(F)cccc1Br + O", "delta_h_kcal_per_mol": -19.0, "gibbs_energy_of_reaction_kcal_per_mol": -17.9}
{"reaction": "Fc1cccc(Br)c1 + ClCl ⇌ Fc1cccc(Br)c1Cl + Cl", "delta_h_kcal_per_mol": -24.8, "gibbs_energy_of_reaction_kcal_per_mol": -24.2}
{"reaction": "CC(C)(C)c1ccc2cccc(C(=O)O)c2c1 ⇌ CC(C)(C)c1ccc2ccccc2c1 + O=C=O", "delta_h_kcal_per_mol": -6.3, "gibbs_energy_of_reaction_kcal_per_mol": -17.2}
{"reaction": "CC(C)(C)c1ccc2cccc(C(=O)O)c2c1 + O[N+](=O)[O-] ⇌ CC(C)(C)c1ccc2cc([N+](=O)[O-])cc(C(=O)O)c2c1 + O", "delta_h_kcal_per_mol": -30.1, "gibbs_energy_of_reaction_kcal_per_mol": -28.5}
{"reaction": "CC(C)(C)c1ccc2cccc(C(=O)O)c2c1 + ClCl ⇌ CC(C)(C)c1ccc2cc(Cl)cc(C(=O)O)c2c1 + Cl", "delta_h_kcal_per_mol": -28.9, "gibbs_energy_of_reaction_kcal_per_mol": -28.3}
{"reaction": "CC(C)(C)c1ccc2cccc(C(=O)O)c2c1 + C ⇌ CC + CC(C)c1ccc2cccc(C(=O)O)c2c1", "delta_h_kcal_per_mol": 4.0, "gibbs_energy_of_reaction_kcal_per_mol": 2.3}
{"reaction": "CC(C)(C)c1ccc2cccc(C(=O)O)c2c1 + CO ⇌ COC(=O)c1cccc2ccc(C(C)(C)C)cc12 + O", "delta_h_kcal_per_mol": -4.8, "gibbs_energy_of_reaction_kcal_per_mol": -3.5}
{"reaction": "CC(C)(C)c1ccc2cccc(C(=O)O)c2c1 + CN ⇌ CNC(=O)c1cccc2ccc(C(C)(C)C)cc12 + O", "delta_h_kcal_per_mol": -6.7, "gibbs_energy_of_reaction_kcal_per_mol": -6.1}
{"reaction": "CC(C)(C)c1ccc2cccc(C(=O)O)c2c1 + ClCl ⇌ CC(C)(C)c1ccc2ccc(Cl)c(C(=O)O)c2c1 + Cl", "delta_h_kcal_per_mol": -25.3, "gibbs_energy_of_reaction_kcal_per_mol": -24.9}
{"reaction": "CC(C)(C)c1ccc2cccc(C(=O)O)c2c1 + ClCl ⇌ CC(C)(CCl)c1ccc2cccc(C(=O)O)c2c1 + Cl", "delta_h_kcal_per_mol": -28.1, "gibbs_energy_of_reaction_kcal_per_mol": -27.2}
{"reaction": "C#CCC1CCC(COC)C1=O + NO ⇌ C#CCC1CCC(COC)C1=NO + O", "delta_h_kcal_per_mol": -9.5, "gibbs_energy_of_reaction_kcal_per_mol": -7.7}
{"reaction": "C#CCC1CCC(COC)C1=O + [H][H] ⇌ C#CCC1CCC(COC)C1O", "delta_h_kcal_per_mol": -13.1, "gibbs_energy_of_reaction_kcal_per_mol": -3.6}
{"reaction": "C#CCC1CCC(COC)C1=O + C#N ⇌ C#CCC1CCC(COC)C1(O)C#N", "delta_h_kcal_per_mol": -12.1, "gibbs_energy_of_reaction_kcal_per_mol": -0.4}
{"reaction": "C#CCC1CCC(COC)C1=O + CN ⇌ C#CCC1CCC(COC)C1=NC + O", "delta_h_kcal_per_mol": 0.5, "gibbs_energy_of_reaction_kcal_per_mol": 2.2}
{"reaction": "C#CCC1CCC(COC)C1=O + ClCl ⇌ C#CCC1CCC(Cl)(COC)C1=O + Cl", "delta_h_kcal_per_mol": -29.9, "gibbs_energy_of_reaction_kcal_per_mol": -29.1}
{"reaction": "C#CCC1CCC(COC)C1=O + [H][H] ⇌ C=CCC1CCC(COC)C1=O", "delta_h_kcal_per_mol": -39.6, "gibbs_energy_of_reaction_kcal_per_mol": -30.5}
{"reaction": "C#CCC1CCC(COC)C1=O + O ⇌ C#CCC1CCC(COC)C1(O)O", "delta_h_kcal_per_mol": -6.2, "gibbs_energy_of_reaction_kcal_per_mol": 6.3}
{"reaction": "C#CCC1CCC(COC)C1=O + ClCl ⇌ C#CC(Cl)C1CCC(COC)C1=O + Cl", "delta_h_kcal_per_mol": -25.9, "gibbs_energy_of_reaction_kcal_per_mol": -25.3}
{"reaction": "CC(=O)Nc1ccncc1Br + ClCl ⇌ CC(=O)Nc1cc(Cl)ncc1Br + Cl", "delta_h_kcal_per_mol": -29.9, "gibbs_energy_of_reaction_kcal_per_mol": -29.4}
{"reaction": "CC(=O)Nc1ccncc1Br + ClCl ⇌ O=C(CCl)Nc1ccncc1Br + Cl", "delta_h_kcal_per_mol": -26.0, "gibbs_energy_of_reaction_kcal_per_mol": -24.7}
{"reaction": "CC(=O)Nc1ccncc1Br + O[N+](=O)[O-] ⇌ CC(=O)Nc1cc([N+](=O)[O-])ncc1Br + O", "delta_h_kcal_per_mol": -27.1, "gibbs_energy_of_reaction_kcal_per_mol": -25.8}
{"reaction": "CC(=O)Nc1ccncc1Br + O[N+](=O)[O-] ⇌ CC(=O)Nc1ccnc([N+](=O)[O-])c1Br + O", "delta_h_kcal_per_mol": -23.6, "gibbs_energy_of_reaction_kcal_per_mol": -22.3}
{"reaction": "CC(=O)Nc1ccncc1Br + Cl ⇌ CC(=O)Nc1ccncc1Cl + Br", "delta_h_kcal_per_mol": 1.3, "gibbs_energy_of_reaction_kcal_per_mol": 1.3}
{"reaction": "CC(=O)Nc1ccncc1Br + ClCl ⇌ CC(=O)Nc1ccnc(Cl)c1Br + Cl", "delta_h_kcal_per_mol": -28.7, "gibbs_energy_of_reaction_kcal_per_mol": -28.0}
{"reaction": "CC(=O)Nc1ccncc1Br + C ⇌ CC + O=CNc1ccncc1Br", "delta_h_kcal_per_mol": 11.2, "gibbs_energy_of_reaction_kcal_per_mol": 10.5}
{"reaction": "CC(=O)Nc1ccncc1Br + O ⇌ CC(=O)O + Nc1ccncc1Br", "delta_h_kcal_per_mol": -0.1, "gibbs_energy_of_reaction_kcal_per_mol": -1.4}
{"reaction": "C=Cc1ccc(C(=O)O)[nH]1 ⇌ C=Cc1ccc[nH]1 + O=C=O", "delta_h_kcal_per_mol": -0.3, "gibbs_energy_of_reaction_kcal_per_mol": -11.0}
{"reaction": "C=Cc1ccc(C(=O)O)[nH]1 + ClCl ⇌ C=Cc1cc(Cl)c(C(=O)O)[nH]1 + Cl", "delta_h_kcal_per_mol": -25.3, "gibbs_energy_of_reaction_kcal_per_mol": -24.9}
{"reaction": "C=Cc1ccc(C(=O)O)[nH]1 + Cl ⇌ O=C(O)c1ccc(CCCl)[nH]1", "delta_h_kcal_per_mol": -12.0, "gibbs_energy_of_reaction_kcal_per_mol": -1.1}
{"reaction": "C=Cc1ccc(C(=O)O)[nH]1 + [H][H] ⇌ CCc1ccc(C(=O)O)[nH]1", "delta_h_kcal_per_mol": -27.3, "gibbs_energy_of_reaction_kcal_per_mol": -18.8}
{"reaction": "C=Cc1ccc(C(=O)O)[nH]1 + O ⇌ CC(O)c1ccc(C(=O)O)[nH]1", "delta_h_kcal_per_mol": -9.0, "gibbs_energy_of_reaction_kcal_per_mol": 2.3}
{"reaction": "C=Cc1ccc(C(=O)O)[nH]1 + C=CC=C ⇌ O=C(O)c1ccc(C2CC=CCC2)[nH]1", "delta_h_kcal_per_mol": -37.4, "gibbs_energy_of_reaction_kcal_per_mol": -22.1}
{"reaction": "C=Cc1ccc(C(=O)O)[nH]1 + CN ⇌ C=Cc1ccc(C(=O)NC)[nH]1 + O", "delta_h_kcal_per_mol": -6.8, "gibbs_energy_of_reaction_kcal_per_mol": -6.6}
{"reaction": "C=Cc1ccc(C(=O)O)[nH]1 + O ⇌ O=C(O)c1ccc(CCO)[nH]1", "delta_h_kcal_per_mol": -7.6, "gibbs_energy_of_reaction_kcal_per_mol": 3.8}
{"reaction": "NC(=O)CCc1cccc(C(F)(F)F)c1 + ClCl ⇌ NC(=O)CCc1cc(Cl)cc(C(F)(F)F)c1 + Cl", "delta_h_kcal_per_mol": -28.7, "gibbs_energy_of_reaction_kcal_per_mol": -28.2}
{"reaction": "NC(=O)CCc1cccc(C(F)(F)F)c1 + ClCl ⇌ NC(=O)CCc1ccc(Cl)c(C(F)(F)F)c1 + Cl", "delta_h_kcal_per_mol": -26.2, "gibbs_energy_of_reaction_kcal_per_mol": -25.6}
{"reaction": "NC(=O)CCc1cccc(C(F)(F)F)c1 + C ⇌ Cc1cccc(CCC(N)=O)c1 + FC(F)F", "delta_h_kcal_per_mol": 5.8, "gibbs_energy_of_reaction_kcal_per_mol": 3.2}
{"reaction": "NC(=O)CCc1cccc(C(F)(F)F)c1 + O[N+](=O)[O-] ⇌ NC(=O)CCc1cccc(C(F)(F)F)c1[N+](=O)[O-] + O", "delta_h_kcal_per_mol": -23.2, "gibbs_energy_of_reaction_kcal_per_mol": -21.5}
{"reaction": "NC(=O)CCc1cccc(C(F)(F)F)c1 + O[N+](=O)[O-] ⇌ NC(=O)CCc1cc([N+](=O)[O-])cc(C(F)(F)F)c1 + O", "delta_h_kcal_per_mol": -29.0, "gibbs_energy_of_reaction_kcal_per_mol": -27.6}
{"reaction": "NC(=O)CCc1cccc(C(F)(F)F)c1 + ClCl ⇌ NC(=O)CC(Cl)c1cccc(C(F)(F)F)c1 + Cl", "delta_h_kcal_per_mol": -28.7, "gibbs_energy_of_reaction_kcal_per_mol": -28.1}
{"reaction": "NC(=O)CCc1cccc(C(F)(F)F)c1 + C ⇌ CC(N)=O + CCc1cccc(C(F)(F)F)c1", "delta_h_kcal_per_mol": 3.9, "gibbs_energy_of_reaction_kcal_per_mol": 0.0}
{"reaction": "NC(=O)CCc1cccc(C(F)(F)F)c1 + O ⇌ N + O=C(O)CCc1cccc(C(F)(F)F)c1", "delta_h_kcal_per_mol": 1.2, "gibbs_energy_of_reaction_kcal_per_mol": 1.6}
{"reaction": "NCC(O)CC(F)(F)F + ClCl ⇌ NCC(O)(Cl)CC(F)(F)F + Cl", "delta_h_kcal_per_mol": -32.1, "gibbs_energy_of_reaction_kcal_per_mol": -30.8}
{"reaction": "NCC(O)CC(F)(F)F ⇌ NC=CCC(F)(F)F + O", "delta_h_kcal_per_mol": 6.3, "gibbs_energy_of_reaction_kcal_per_mol": -5.2}
{"reaction": "NCC(O)CC(F)(F)F + C ⇌ CCC(O)CN + FC(F)F", "delta_h_kcal_per_mol": 8.5, "gibbs_energy_of_reaction_kcal_per_mol": 6.7}
{"reaction": "NCC(O)CC(F)(F)F + ClCl ⇌ NC(Cl)C(O)CC(F)(F)F + Cl", "delta_h_kcal_per_mol": -34.7, "gibbs_energy_of_reaction_kcal_per_mol": -33.9}
{"reaction": "NCC(O)CC(F)(F)F ⇌ NCC(=O)CC(F)(F)F + [H][H]", "delta_h_kcal_per_mol": 18.8, "gibbs_energy_of_reaction_kcal_per_mol": 9.1}
{"reaction": "NCC(O)CC(F)(F)F ⇌ NCC=CC(F)(F)F + O", "delta_h_kcal_per_mol": 14.4, "gibbs_energy_of_reaction_kcal_per_mol": 2.5}
{"reaction": "NCC(O)CC(F)(F)F + C ⇌ CC(O)CC(F)(F)F + CN", "delta_h_kcal_per_mol": 6.0, "gibbs_energy_of_reaction_kcal_per_mol": 3.8}
{"reaction": "CC(=O)OCNCC(C)C + C ⇌ CC + CCCNCOC(C)=O", "delta_h_kcal_per_mol": 4.5, "gibbs_energy_of_reaction_kcal_per_mol": 3.1}
{"reaction": "CC(=O)OCNCC(C)C + O ⇌ CC(=O)O + CC(C)CNCO", "delta_h_kcal_per_mol": 5.4, "gibbs_energy_of_reaction_kcal_per_mol": 3.7}
{"reaction": "CC(=O)OCNCC(C)C + C ⇌ CC + CC(C)CNCOC=O", "delta_h_kcal_per_mol": 10.0, "gibbs_energy_of_reaction_kcal_per_mol": 9.9}
{"reaction": "CC(=O)OCNCC(C)C + ClCl ⇌ CC(C)CNCOC(=O)CCl + Cl", "delta_h_kcal_per_mol": -23.2, "gibbs_energy_of_reaction_kcal_per_mol": -21.9}
{"reaction": "CC(=O)OCNCC(C)C + ClCl ⇌ CC(=O)OCNC(Cl)C(C)C + Cl", "delta_h_kcal_per_mol": -34.3, "gibbs_energy_of_reaction_kcal_per_mol": -33.1}
{"reaction": "CSCCc1cccc(C(F)(F)F)c1 + ClCl ⇌ CSCCc1cccc(C(F)(F)F)c1Cl + Cl", "delta_h_kcal_per_mol": -26.6, "gibbs_energy_of_reaction_kcal_per_mol": -25.6}
{"reaction": "CSCCc1cccc(C(F)(F)F)c1 + C ⇌ CCSC + Cc1cccc(C(F)(F)F)c1", "delta_h_kcal_per_mol": 3.3, "gibbs_energy_of_reaction_kcal_per_mol": -0.4}
{"reaction": "CSCCc1cccc(C(F)(F)F)c1 + O[N+](=O)[O-] ⇌ CSCCc1cccc(C(F)(F)F)c1[N+](=O)[O-] + O", "delta_h_kcal_per_mol": -22.3, "gibbs_energy_of_reaction_kcal_per_mol": -20.9}
{"reaction": "CSCCc1cccc(C(F)(F)F)c1 + C ⇌ CSCCc1cccc(C)c1 + FC(F)F", "delta_h_kcal_per_mol": 5.5, "gibbs_energy_of_reaction_kcal_per_mol": 2.9}
{"reaction": "CSCCc1cccc(C(F)(F)F)c1 + ClCl ⇌ CSCCc1ccc(Cl)c(C(F)(F)F)c1 + Cl", "delta_h_kcal_per_mol": -25.9, "gibbs_energy_of_reaction_kcal_per_mol": -25.1}
{"reaction": "CSCCc1cccc(C(F)(F)F)c1 + ClCl ⇌ CSC(Cl)Cc1cccc(C(F)(F)F)c1 + Cl", "delta_h_kcal_per_mol": -29.6, "gibbs_energy_of_reaction_kcal_per_mol": -29.1}
{"reaction": "CSCCc1cccc(C(F)(F)F)c1 + O[N+](=O)[O-] ⇌ CSCCc1cc(C(F)(F)F)ccc1[N+](=O)[O-] + O", "delta_h_kcal_per_mol": -26.7, "gibbs_energy_of_reaction_kcal_per_mol": -25.0}
{"reaction": "CSCCc1cccc(C(F)(F)F)c1 + ClCl ⇌ CSCC(Cl)c1cccc(C(F)(F)F)c1 + Cl", "delta_h_kcal_per_mol": -29.8, "gibbs_energy_of_reaction_kcal_per_mol": -29.0}